Distorted molecules: computed positions (Å) and forces (kcal/mol/Å, ±0.2); atoms in the order of the SMILES, hydrogens last

## FCCC=C=Cc1ccco1

Energy above the relaxed shape: 196.3 kcal/mol

F1: at (-2.259, 2.821, -1.962); force (20.0, 8.1, -39.8)
C2: at (-0.746, 2.814, -1.576); force (-28.3, 102.7, -152.5)
C3: at (-0.160, 1.690, -2.132); force (100.9, 45.4, -88.3)
C4: at (-0.537, 0.418, -1.732); force (-159.3, -13.8, -80.1)
C5: at (-0.180, -0.595, -1.108); force (80.9, -56.7, 36.0)
C6: at (0.683, -1.394, -0.415); force (29.5, -2.4, -341.5)
C7: at (0.514, -1.631, 0.751); force (6.0, -84.5, 511.9)
C8: at (1.009, -2.541, 1.864); force (-22.1, 58.6, -69.7)
C9: at (0.753, -2.069, 3.204); force (29.3, -18.1, -196.2)
C10: at (0.168, -0.949, 2.991); force (-37.8, 26.5, 94.7)
O11: at (0.035, -0.559, 1.847); force (-31.6, 57.4, -207.2)
H12: at (-1.165, 2.830, -0.781); force (-57.9, -24.6, 262.7)
H13: at (-0.408, 3.885, -1.639); force (6.2, -30.9, -28.7)
H14: at (0.851, 1.753, -1.914); force (58.6, 13.7, 20.1)
H15: at (-0.023, 1.934, -3.256); force (-22.2, -27.1, 29.1)
H16: at (-1.580, 0.280, -2.234); force (24.5, -7.5, 22.3)
H17: at (1.296, -2.317, -1.003); force (-35.9, 63.8, 30.6)
H18: at (1.641, -3.283, 1.524); force (22.1, -45.4, -2.3)
H19: at (0.913, -2.576, 3.962); force (32.3, -98.6, 163.2)
H20: at (-0.415, -0.450, 3.684); force (-15.3, 33.6, 35.8)

## CC#C/C=C/C(=O)OCC=O

Energy above the relaxed shape: 31.8 kcal/mol

C1: at (-4.431, 1.966, -1.274); force (0.2, 0.4, 0.2)
C2: at (-3.177, 1.237, -1.122); force (-1.8, 1.0, -0.3)
C3: at (-2.136, 0.637, -0.992); force (2.6, -1.0, 0.9)
C4: at (-0.927, -0.093, -0.861); force (-4.6, -1.6, -3.4)
C5: at (0.090, 0.284, -0.072); force (11.4, -15.7, -4.9)
C6: at (1.305, -0.543, -0.007); force (31.9, -129.1, -71.2)
O7: at (1.541, -1.777, -0.721); force (-29.5, 171.2, 99.7)
O8: at (2.221, 0.026, 0.813); force (-16.6, -22.0, -22.7)
C9: at (3.389, -0.747, 0.999); force (7.0, -3.0, 1.2)
C10: at (3.157, -1.916, 1.925); force (-1.8, -1.1, 0.3)
O11: at (2.106, -2.159, 2.454); force (0.5, 0.9, 0.3)
H12: at (-4.418, 2.883, -0.688); force (0.1, -0.4, -0.2)
H13: at (-5.269, 1.357, -0.939); force (0.2, -0.2, 0.0)
H14: at (-4.597, 2.227, -2.318); force (0.1, -0.2, 0.2)
H15: at (-0.820, -1.009, -1.430); force (0.7, 0.2, 0.5)
H16: at (0.054, 1.181, 0.528); force (2.2, -0.7, 0.6)
H17: at (4.133, -0.087, 1.444); force (-0.7, 0.6, 0.3)
H18: at (3.771, -1.126, 0.050); force (-1.8, 0.2, -0.6)
H19: at (4.050, -2.544, 2.094); force (0.1, 0.5, -0.6)

## O=P(O)(O)OCCCCBr

Energy above the relaxed shape: 130.9 kcal/mol

O1: at (0.888, 2.248, 0.055); force (22.9, 195.9, -357.6)
P2: at (0.871, 1.625, 1.190); force (-13.6, -213.1, 365.0)
O3: at (2.308, 1.094, 1.798); force (-244.3, -210.9, 77.3)
O4: at (0.095, 2.442, 2.319); force (-5.3, 47.1, -16.1)
O5: at (0.123, 0.270, 1.301); force (-47.9, 9.8, 15.8)
C6: at (0.446, -0.909, 0.636); force (51.8, -36.5, 26.1)
C7: at (0.381, -0.823, -0.850); force (324.5, -83.8, 33.7)
C8: at (-0.637, -0.455, -1.545); force (-226.6, 144.5, -52.9)
C9: at (-1.891, -1.099, -1.069); force (-111.0, 33.3, 25.9)
Br10: at (-1.923, -3.090, -1.325); force (-0.7, 25.1, 6.3)
H11: at (2.784, 1.693, 1.563); force (233.2, 248.6, -91.4)
H12: at (-0.216, 3.348, 1.948); force (21.8, -58.2, 20.8)
H13: at (-0.202, -1.796, 0.961); force (15.9, 37.2, 0.5)
H14: at (1.542, -1.091, 1.014); force (-44.4, -9.5, -27.3)
H15: at (0.769, -1.869, -1.171); force (-18.8, 26.4, 11.8)
H16: at (1.435, -0.204, -1.368); force (-62.9, -30.3, 44.7)
H17: at (-0.621, -0.379, -2.578); force (15.1, -15.8, -46.8)
H18: at (-0.870, 0.707, -1.327); force (6.7, -46.4, -3.0)
H19: at (-2.915, -0.644, -1.554); force (61.4, -32.9, 12.2)
H20: at (-2.144, -0.791, 0.047); force (22.3, -30.6, -45.0)

## C=C[C@@H](OC#N)C(F)(F)F

Energy above the relaxed shape: 58.2 kcal/mol

C1: at (-1.419, -1.538, -0.742); force (85.1, 62.2, 96.3)
C2: at (-0.468, -0.511, -0.685); force (-39.3, 11.7, -65.6)
C3: at (0.196, -0.095, 0.567); force (-30.8, 9.5, 23.0)
O4: at (1.580, -0.313, 0.522); force (-3.3, -5.5, 55.5)
C5: at (2.138, 0.080, -0.540); force (63.4, -40.6, -85.2)
N6: at (2.776, -0.115, -1.519); force (-20.2, 33.3, 28.5)
C7: at (0.005, 1.430, 0.946); force (-141.3, -43.7, -222.7)
F8: at (0.391, 1.923, 1.922); force (113.2, 66.0, 213.7)
F9: at (0.386, 2.333, -0.092); force (3.3, -46.2, 11.4)
F10: at (-1.365, 1.614, 0.980); force (-2.2, -15.5, -8.6)
H11: at (-1.735, -1.727, -1.661); force (-41.9, -26.0, -83.1)
H12: at (-1.731, -2.167, 0.141); force (11.5, 21.4, -25.7)
H13: at (-0.195, 0.209, -1.657); force (-20.6, -54.7, 57.1)
H14: at (-0.284, -0.806, 1.292); force (23.2, 28.1, 5.6)

## C#C/C=C\N(C)C[Si](C)(C)C

Energy above the relaxed shape: 106.3 kcal/mol

C1: at (-2.645, 0.836, 1.954); force (-7.0, 19.9, 19.1)
C2: at (-2.453, -0.294, 1.561); force (-15.3, 112.7, 43.5)
C3: at (-2.202, -1.464, 1.044); force (-67.7, -161.8, -35.5)
C4: at (-1.116, -2.033, 0.555); force (115.5, -77.6, -69.5)
N5: at (0.204, -1.511, 0.334); force (-18.8, -81.9, -17.5)
C6: at (1.410, -2.533, -0.122); force (-202.2, -40.7, 191.8)
C7: at (0.565, -0.230, 0.844); force (64.7, -26.0, -13.5)
Si8: at (0.466, 0.832, -0.603); force (-9.8, 151.6, 66.0)
C9: at (1.832, 0.806, -1.749); force (39.4, 40.6, -13.6)
C10: at (0.750, 2.640, 0.412); force (-8.0, -0.6, -47.0)
C11: at (-1.153, 0.966, -1.471); force (4.6, 124.1, 84.1)
H12: at (-2.797, 1.758, 2.504); force (2.1, -14.9, -12.5)
H13: at (-3.094, -2.297, 1.014); force (44.2, 53.8, 3.5)
H14: at (-1.106, -3.173, 0.066); force (-13.3, 72.8, 36.8)
H15: at (0.798, -3.295, -0.546); force (10.2, -21.3, -6.8)
H16: at (1.987, -2.089, -0.675); force (134.5, 108.8, -143.2)
H17: at (1.884, -2.730, 0.850); force (-0.7, -15.1, -12.3)
H18: at (0.058, 0.038, 1.709); force (-29.6, 14.0, 30.8)
H19: at (1.639, -0.276, 1.168); force (-14.1, 2.4, -5.4)
H20: at (1.889, 1.634, -2.530); force (-8.1, -26.1, 26.3)
H21: at (2.800, 0.735, -1.246); force (-2.3, 5.4, 1.1)
H22: at (1.700, -0.107, -2.198); force (1.6, -53.1, -45.2)
H23: at (0.702, 3.497, -0.334); force (3.0, -21.3, 15.1)
H24: at (-0.026, 2.883, 1.128); force (-9.2, -6.4, 4.2)
H25: at (1.689, 2.777, 0.947); force (5.8, -7.4, -2.1)
H26: at (-1.260, 0.011, -1.514); force (-38.9, -140.1, -53.6)
H27: at (-1.954, 1.300, -0.747); force (22.5, -4.8, -13.1)
H28: at (-1.065, 1.718, -2.214); force (-3.0, -7.1, -31.5)

## C=C(C)[C@@H]1N[C@@H]1COC

Energy above the relaxed shape: 25.4 kcal/mol

C1: at (0.245, -0.581, 2.275); force (7.8, -26.6, -5.9)
C2: at (-0.344, -1.121, 1.180); force (-2.0, 30.3, 44.3)
C3: at (-1.824, -1.154, 1.034); force (15.1, 159.6, 3.4)
C4: at (0.430, -1.519, 0.001); force (-57.8, -110.5, 26.6)
N5: at (1.842, -1.284, -0.011); force (24.5, -9.5, -2.6)
C6: at (0.926, -0.661, -0.981); force (40.0, 9.1, -64.6)
C7: at (0.854, 0.775, -0.902); force (20.5, 60.0, 27.1)
O8: at (-0.345, 1.205, -1.468); force (-12.7, -30.6, -16.5)
C9: at (-0.512, 2.556, -1.457); force (15.9, 60.2, 40.2)
H10: at (1.332, -0.672, 2.366); force (-9.0, 10.5, -2.7)
H11: at (-0.308, -0.265, 3.162); force (0.3, -2.1, -10.7)
H12: at (-2.411, -0.727, 1.904); force (22.5, -14.6, -19.1)
H13: at (-2.030, -0.412, 0.147); force (1.0, -30.0, 32.1)
H14: at (-2.188, -2.015, 0.766); force (-44.5, -112.6, -32.1)
H15: at (0.047, -2.554, -0.413); force (19.1, 43.9, 17.5)
H16: at (2.343, -2.096, -0.392); force (-8.4, 14.3, 0.0)
H17: at (0.988, -0.994, -2.014); force (-4.6, -7.2, 3.9)
H18: at (0.929, 1.114, 0.150); force (-5.3, -5.3, -4.9)
H19: at (1.736, 1.267, -1.377); force (-11.0, -8.4, -3.9)
H20: at (-1.420, 2.862, -1.997); force (7.0, -8.3, 6.8)
H21: at (0.366, 3.096, -1.898); force (-13.3, -9.4, 1.3)
H22: at (-0.546, 2.953, -0.352); force (-5.1, -12.9, -40.3)

## NC[SiH2]OC[N+](=O)[O-]

Energy above the relaxed shape: 4.2 kcal/mol

N1: at (1.263, -1.523, -0.346); force (6.1, -2.2, -3.2)
C2: at (0.837, -0.424, -1.219); force (-32.5, 3.8, -0.2)
Si3: at (-1.067, -0.186, -1.084); force (29.7, 6.6, 11.9)
O4: at (-1.460, -0.014, 0.522); force (-12.7, -3.7, -10.1)
C5: at (-0.664, 0.324, 1.566); force (25.3, -3.1, -15.1)
N6: at (-0.174, 1.793, 1.423); force (-4.4, -66.0, 52.8)
O7: at (-0.195, 2.272, 0.347); force (-1.4, 35.8, -56.3)
O8: at (0.285, 2.240, 2.449); force (7.0, 19.5, 10.9)
H9: at (0.802, -2.380, -0.648); force (7.9, 3.3, 3.7)
H10: at (2.274, -1.661, -0.414); force (-11.5, -2.2, -0.3)
H11: at (1.273, 0.522, -0.903); force (5.1, -1.0, 0.3)
H12: at (1.044, -0.558, -2.282); force (7.1, -0.3, -3.1)
H13: at (-1.761, -1.369, -1.552); force (-5.5, -10.8, -1.0)
H14: at (-1.504, 0.944, -1.900); force (-1.5, 4.2, -0.3)
H15: at (0.282, -0.279, 1.583); force (-16.4, 14.0, 2.9)
H16: at (-1.202, 0.278, 2.496); force (-2.3, 2.2, 7.1)

## C=CC1=C[C@@H]1c1cccs1

Energy above the relaxed shape: 105.8 kcal/mol

C1: at (-2.641, 0.190, -1.358); force (91.5, -71.6, 53.6)
C2: at (-2.576, 0.030, 0.096); force (-225.4, 143.6, -166.9)
C3: at (-1.656, -0.508, 0.781); force (150.5, -88.2, 111.9)
C4: at (-0.993, -0.864, 1.873); force (-30.5, 8.1, -38.8)
C5: at (-0.336, -1.285, 0.681); force (44.1, 163.8, -6.9)
C6: at (0.868, -0.491, 0.147); force (84.1, -25.3, -52.1)
C7: at (1.364, 0.751, 0.279); force (-122.3, 81.4, 97.2)
C8: at (2.412, 1.372, -0.355); force (105.2, 21.1, -21.8)
C9: at (3.159, 0.357, -0.984); force (-30.3, 56.1, 14.4)
S10: at (2.373, -1.043, -0.968); force (-78.7, -102.8, 19.5)
H11: at (-3.442, 0.611, -1.984); force (13.0, -3.9, 16.9)
H12: at (-1.617, -0.406, -1.879); force (-75.6, 47.4, 25.4)
H13: at (-3.556, 0.575, 0.617); force (61.6, -35.4, -21.7)
H14: at (-0.803, -0.811, 2.865); force (3.8, 5.6, 64.7)
H15: at (-0.356, -2.144, 0.288); force (-6.5, -157.6, -55.4)
H16: at (0.685, 1.359, 1.009); force (29.0, -11.2, -29.9)
H17: at (2.928, 2.428, -0.258); force (-42.6, -51.3, 3.5)
H18: at (4.043, 0.243, -1.535); force (29.3, 20.4, -13.8)